Bond dissociation enthalpy by substituent (calculated, isolated molecules, 298.15 K, ±0.6 kcal/mol)

| substituent | molecule | product | bond dissociation enthalpy (kcal/mol) |
| --- | --- | --- | --- |
| amino | COc1ccc2ccc(N)cc2n1 | COc1c[c]c2ccc(N)cc2n1 + [H] | 112.6 |
| hydroxymethyl | COc1ccc2ccc(CO)cc2n1 | COc1c[c]c2ccc(CO)cc2n1 + [H] | 112.9 |
| mercapto | COc1ccc2ccc(S)cc2n1 | COc1c[c]c2ccc(S)cc2n1 + [H] | 112.9 |
| fluoro | COc1ccc2ccc(F)cc2n1 | COc1c[c]c2ccc(F)cc2n1 + [H] | 112.9 |
| methylsulfonyl | COc1ccc2ccc(S(C)(=O)=O)cc2n1 | COc1c[c]c2ccc(S(C)(=O)=O)cc2n1 + [H] | 113.2 |

| substituent | molecule | product | bond dissociation enthalpy (kcal/mol) |
| --- | --- | --- | --- |
| vinyl | C=CCNc1cccc(C(=O)OC)c1 | C=CCNc1c[c]cc(C(=O)OC)c1 + [H] | 112.5 |
| isopropyl | COC(=O)c1cccc(NCC(C)C)c1 | COC(=O)c1c[c]cc(NCC(C)C)c1 + [H] | 112.5 |
| ethyl | CCCNc1cccc(C(=O)OC)c1 | CCCNc1c[c]cc(C(=O)OC)c1 + [H] | 112.6 |
| hydroxy | COC(=O)c1cccc(NCO)c1 | COC(=O)c1c[c]cc(NCO)c1 + [H] | 112.7 |
| carbamoyl | COC(=O)c1cccc(NCC(N)=O)c1 | COC(=O)c1c[c]cc(NCC(N)=O)c1 + [H] | 112.9 |

| substituent | molecule | product | bond dissociation enthalpy (kcal/mol) |
| --- | --- | --- | --- |
| carbamoyl | NC(=O)c1cccc2ccc(Cl)cc12 | NC(=O)c1[c]ccc2ccc(Cl)cc12 + [H] | 111.4 |
| methoxy | COc1cccc2ccc(Cl)cc12 | COc1[c]ccc2ccc(Cl)cc12 + [H] | 113.0 |
| amino | Nc1cccc2ccc(Cl)cc12 | Nc1[c]ccc2ccc(Cl)cc12 + [H] | 113.4 |
| nitro | O=[N+]([O-])c1cccc2ccc(Cl)cc12 | O=[N+]([O-])c1[c]ccc2ccc(Cl)cc12 + [H] | 115.3 |
| fluoro | Fc1cccc2ccc(Cl)cc12 | Fc1[c]ccc2ccc(Cl)cc12 + [H] | 115.6 |